**Computed bond lengths and angles (gas phase, atoms numbered as in the SMILES, hydrogens last)**

NC(=O)[C@@H]1CC[C@H](c2ccccc2)C[C@H]1S:

bond     length (Å)
N1-C2    1.362
C2=O3    1.217
C2-C4    1.526
C4-C5    1.534
C5-C6    1.524
C6-C7    1.531
C7-C8    1.509
C8:C9    1.394
C9:C10   1.392
C10:C11  1.389
C11:C12  1.392
C12:C13  1.389
C7-C14   1.531
C14-C15  1.529
C15-S16  1.824
C15-C4   1.533
C13:C8   1.397
N1-H17   1.002
N1-H18   1.004
C4-H19   1.093
C5-H20   1.093
C5-H21   1.091
C6-H22   1.094
C6-H23   1.091
C7-H24   1.095
C9-H25   1.083
C10-H26  1.081
C11-H27  1.081
C12-H28  1.081
C13-H29  1.083
C14-H30  1.090
C14-H31  1.090
C15-H32  1.090
S16-H33  1.337

angle      value (degrees)
N1-C2-O3   121.6
N1-C2-C4   114.6
O3-C2-C4   123.8
C2-C4-C5   111.3
C2-C4-C15  110.6
C5-C4-C15  111.2
C4-C5-C6   111.5
C5-C6-C7   111.0
C6-C7-C8   112.0
C6-C7-C14  110.0
C8-C7-C14  111.1
C7-C8-C9   120.7
C7-C8-C13  120.9
C9-C8-C13  118.4

N[C@@H]1CC[C@@H](O)C[C@@H]1C=O:

bond    length (Å)
N1-C2   1.464
C2-C3   1.526
C3-C4   1.526
C4-C5   1.523
C5-O6   1.428
C5-C7   1.518
C7-C8   1.532
C8-C9   1.501
C9=O10  1.210
C8-C2   1.528
N1-H11  1.012
N1-H12  1.012
C2-H13  1.096
C3-H14  1.091
C3-H15  1.092
C4-H16  1.091
C4-H17  1.093
C5-H18  1.094
O6-H19  0.959
C7-H20  1.091
C7-H21  1.090
C8-H22  1.097
C9-H23  1.106

angle      value (degrees)
N1-C2-C3   109.6
N1-C2-C8   109.7
C3-C2-C8   109.0
C2-C3-C4   112.0
C3-C4-C5   111.7
C4-C5-O6   111.6
C4-C5-C7   110.9
O6-C5-C7   106.4
C5-C7-C8   110.5
C7-C8-C9   110.0
C7-C8-C2   112.0
C9-C8-C2   113.4
C8-C9-O10  125.3